# Deprotonation enthalpies, calculated (isolated molecules, 298.15 K, ±2 kJ/mol)

## Nc1nc(Cl)ns1

| ion formed | atom | deprotonation enthalpy (kJ/mol) |
| --- | --- | --- |
| [NH-]c1nc(Cl)ns1 | N | 1410.3 |

## COc1cccc2ccc(O)cc12

| ion formed | atom | deprotonation enthalpy (kJ/mol) |
| --- | --- | --- |
| COc1cccc2ccc([O-])cc12 | O | 1446.1 |

## C[Si](C)(C)CC(=O)CO

| ion formed | atom | deprotonation enthalpy (kJ/mol) |
| --- | --- | --- |
| C[Si](C)(C)[CH-]C(=O)CO | C | 1462.8 |
| C[Si](C)(C)CC(=O)[CH-]O | C | 1509.3 |

## CS(=O)(=O)c1cccc(S(=O)(=O)NCC#N)c1

| ion formed | atom | deprotonation enthalpy (kJ/mol) |
| --- | --- | --- |
| CS(=O)(=O)c1cccc(S(=O)(=O)[N-]CC#N)c1 | N | 1348.9 |
| CS(=O)(=O)c1cccc(S(=O)(=O)N[CH-]C#N)c1 | C | 1432.4 |
| [CH2-]S(=O)(=O)c1cccc(S(=O)(=O)NCC#N)c1 | C | 1473.5 |

## C=CN(COC)C(=O)O

| ion formed | atom | deprotonation enthalpy (kJ/mol) |
| --- | --- | --- |
| C=CN(COC)C(=O)[O-] | O | 1394.3 |

## CC(=O)C=CN(C)CCl

| ion formed | atom | deprotonation enthalpy (kJ/mol) |
| --- | --- | --- |
| [CH2-]C(=O)C=CN(C)CCl | C | 1523.7 |